**Conformers of O=S(=O)(Nc1ccnnn1)C1(/C=N/c2cncnc2)CCCC1, computed (isolated molecules, atoms numbered as in the SMILES, hydrogens last, ±0.1 kcal/mol)**

conformer: shape, energy above the lowest (kcal/mol)
1: O1-S2-N4-C5 -40°; S2-N4-C5-C6 40°; O1-S2-C11-C12 42°; S2-C11-C12-N13 97°; C12-N13-C14-C15 35°, 0.00
2: O1-S2-N4-C5 179°; S2-N4-C5-C6 39°; O1-S2-C11-C12 -58°; S2-C11-C12-N13 -102°; C12-N13-C14-C15 47°, 0.75
3: O1-S2-N4-C5 164°; S2-N4-C5-C6 -30°; O1-S2-C11-C12 -57°; S2-C11-C12-N13 -121°; C12-N13-C14-C15 -45°, 2.00
4: O1-S2-N4-C5 31°; S2-N4-C5-C6 -30°; O1-S2-C11-C12 70°; S2-C11-C12-N13 132°; C12-N13-C14-C15 46°, 2.18
5: O1-S2-N4-C5 28°; S2-N4-C5-C6 -151°; O1-S2-C11-C12 -41°; S2-C11-C12-N13 -137°; C12-N13-C14-C15 -39°, 2.36